Geometry and vibrations, computed (gas phase, Å, at the energy minimum):

**COC(=O)[C@@H]1CC[C@@H]([Si](C)(C)C)C[C@H]1C(=O)N[C@]1(C)CCCCS1, C18H33NO3SSi**

57
COC(=O)[C@@H]1CC[C@@H]([Si](C)(C)C)C[C@H]1C(=O)N[C@]1(C)CCCCS1 C18H33NO3SSi
C -2.8740 0.4848 -1.9678
Si 0.5591 2.9147 2.5943
H 0.9755 5.2535 1.8704
H 3.4045 -4.5227 -0.1399
H 0.9334 -0.9177 -1.8950
C 0.4820 4.7786 2.7201
H -0.3360 -2.9353 -3.5288
H -1.3481 -3.4169 -2.1531
O -4.0544 0.6136 -2.1662
O -2.0247 -0.0085 -2.8892
H -0.2874 -3.7988 0.0957
O -1.5010 -1.8182 -0.1405
H 0.3750 2.8380 0.1684
H -0.1703 -4.5581 -2.8344
C -2.2719 2.4064 -0.5199
C 0.6792 -2.9862 -1.6211
C -0.3612 -3.5112 -2.6037
C -0.7380 0.4110 -0.5740
H 3.1988 -1.5571 -0.8349
H -0.3300 1.0594 3.9918
C 3.3716 -2.6038 -1.0906
H -0.5474 5.1371 2.7522
C -0.6649 -1.1023 -0.6706
H -0.1484 0.8602 -1.3782
C -0.1450 0.8511 0.7721
H 0.8896 0.5036 0.8350
C -0.3594 2.1493 4.0317
H -1.7224 3.9326 0.8920
H 0.8994 -4.8667 -0.6614
C 2.3465 2.3629 2.6310
C 0.7053 -3.8382 -0.3496
H -1.8513 -0.8038 -4.7327
H 1.5421 -2.3799 0.9893
C -2.1826 0.8864 -0.6855
C -2.6503 -0.4155 -4.1111
H -0.7017 0.3440 1.5671
H 2.4308 1.2753 2.6240
H -1.7325 2.8890 -1.3413
C 1.7510 -3.4045 0.6695
H -3.1333 0.4329 -4.5886
H 4.3824 -2.6880 -1.4876
H 2.8448 2.7254 3.5316
C 3.1735 -3.4893 0.1285
H -3.3934 -1.1835 -3.9135
H -2.2752 2.4351 1.6235
H 1.6593 -4.0339 1.5552
H -3.3161 2.7097 -0.5929
N 0.4343 -1.5730 -1.3170
H 2.8968 2.7475 1.7705
H -2.7594 0.4123 0.1121
H 3.8827 -3.1849 0.9016
H 0.0873 2.4569 4.9787
C -1.6679 2.8454 0.8095
S 2.2895 -3.0662 -2.4678
C -0.2195 2.3685 0.9663
H -1.4066 2.4550 4.0469
H 0.9799 5.1240 3.6276

Frequencies (harmonic, cm-1): 11, 19, 24, 36, 44, 59, 72, 76, 89, 120, 137, 141, 148, 154, 156, 160, 162, 179, 184, 194, 199, 214, 223, 248, 251, 264, 267, 281, 307, 316, 334, 341, 354, 373, 394, 402, 428, 443, 467, 474, 508, 530, 558, 622, 642, 674, 675, 692, 695, 699, 716, 749, 766, 770, 786, 791, 795, 828, 838, 860, 861, 866, 880, 886, 896, 906, 929, 950, 974, 985, 1004, 1020, 1030, 1046, 1053, 1072, 1098, 1101, 1112, 1118, 1126, 1140, 1154, 1177, 1180, 1185, 1209, 1219, 1221, 1249, 1268, 1270, 1284, 1286, 1288, 1290, 1295, 1297, 1302, 1316, 1334, 1339, 1349, 1369, 1378, 1379, 1384, 1389, 1396, 1405, 1414, 1459, 1460, 1461, 1468, 1471, 1472, 1476, 1477, 1477, 1486, 1487, 1488, 1493, 1494, 1496, 1500, 1502, 1508, 1518, 1734, 1794, 2966, 3010, 3014, 3018, 3024, 3026, 3026, 3028, 3031, 3034, 3038, 3043, 3047, 3060, 3064, 3066, 3071, 3075, 3085, 3094, 3105, 3106, 3107, 3108, 3108, 3110, 3112, 3114, 3121, 3133, 3148, 3174, 3613
Zero-point energy: 309.1 kcal/mol
Entropy at 298.15 K (vibrations below 60 cm^-1 counted as 60): 765.4 J/(mol K)
Rotational constants (GHz): 0.237, 0.142, 0.100

**ON[C@@H]1C[C@@H]2CC[C@@H]3CCC[C@H](NCc4cc[nH]c4)N[C@@H]3[C@@H]2C1, C18H30N4O**

53
ON[C@@H]1C[C@@H]2CC[C@@H]3CCC[C@H](NCc4cc[nH]c4)N[C@@H]3[C@@H]2C1 C18H30N4O
C 2.8437 -1.7966 0.7696
H 2.3842 0.5198 0.3928
C 2.0934 -2.5848 1.6910
H 2.6787 -3.3153 3.7203
C 0.1762 1.0462 -3.5652
C -1.9707 1.5034 0.3738
H 2.9914 -1.6559 -1.3589
H 1.3512 -1.6545 -0.7159
H -1.8094 0.4041 -4.1119
H -2.0510 0.9194 3.4183
C 2.3642 -1.2785 -0.5489
H -4.0289 0.8565 -1.4779
C -1.8263 -0.4766 1.7969
C 4.0561 -1.5381 1.3672
N 2.3951 0.1960 -0.5670
H 1.1009 -2.9748 1.5354
C 1.2885 0.8235 -1.2664
H -0.1749 2.1218 1.4555
C -1.3216 0.6963 2.6354
H 4.8173 -2.1016 3.2534
C -1.0777 1.4036 -0.8670
H -1.6568 2.7889 2.1141
H -2.7257 2.2552 0.1356
H 0.1123 2.1331 -3.4479
H -0.6378 2.4012 -1.0277
C -2.8827 -0.6951 -0.5487
O 0.9870 0.2819 2.4327
N -0.1025 0.3636 3.3729
H 1.3120 -0.6210 2.5421
H 4.8995 -0.9693 1.0183
H -1.0039 -0.6462 -2.9639
C -1.2220 1.8976 1.6628
H 1.3555 -0.5917 -2.8648
C -1.9534 1.0760 -2.1013
H 1.4331 1.9098 -1.1538
C 1.3396 0.4947 -2.7476
C -3.1795 0.2170 -1.7340
C -1.1695 0.4024 -3.2264
C 2.8706 -2.7762 2.8103
H -3.6553 0.4047 1.1192
H -3.6946 -1.4072 -0.3919
N 0.0036 0.4377 -0.6586
H -1.9750 -1.2669 -0.7517
H -0.9768 -0.9968 1.3501
H -2.3129 2.0376 -2.4824
C -2.6737 0.1602 0.6987
H 0.1943 0.3812 0.3356
H -2.3767 -1.1987 2.3994
N 4.0590 -2.1361 2.5996
H 2.2867 0.8769 -3.1332
H 0.3976 0.8685 -4.6189
H 0.1499 1.1683 3.9376
H -3.4822 -0.3653 -2.6065

Frequencies (harmonic, cm-1): 19, 36, 65, 73, 88, 101, 129, 132, 150, 170, 201, 228, 240, 275, 286, 301, 302, 321, 334, 374, 385, 392, 414, 428, 464, 497, 499, 509, 532, 536, 582, 602, 624, 641, 647, 679, 711, 720, 746, 760, 785, 801, 825, 825, 832, 855, 864, 878, 897, 900, 905, 933, 945, 962, 964, 976, 984, 1002, 1004, 1012, 1031, 1051, 1057, 1065, 1070, 1081, 1085, 1090, 1102, 1114, 1120, 1125, 1139, 1161, 1165, 1168, 1180, 1194, 1217, 1221, 1231, 1238, 1254, 1261, 1278, 1283, 1290, 1293, 1304, 1306, 1321, 1323, 1333, 1340, 1342, 1357, 1363, 1364, 1371, 1376, 1378, 1379, 1386, 1396, 1397, 1402, 1412, 1420, 1428, 1478, 1481, 1486, 1490, 1495, 1496, 1498, 1502, 1505, 1512, 1522, 1532, 1567, 1608, 2920, 2932, 2999, 3005, 3014, 3020, 3020, 3023, 3033, 3036, 3038, 3044, 3051, 3056, 3056, 3064, 3066, 3069, 3084, 3084, 3098, 3103, 3237, 3267, 3274, 3475, 3498, 3512, 3692, 3723
Zero-point energy: 300.6 kcal/mol
Entropy at 298.15 K (vibrations below 60 cm^-1 counted as 60): 604.1 J/(mol K)
Rotational constants (GHz): 0.378, 0.212, 0.160